**Conformers (computed, isolated molecules, atoms numbered as in the SMILES, hydrogens last, ±0.004 eV)**

CO[C@@H]1CCOC[C@@H]1O

| conformer | shape | energy above the lowest (eV) |
| --- | --- | --- |
| 1 | C1-O2-C3-C4 -82°; C7-C8-O9-H21 -80°; O2 on C3 axial; O9 on C8 equatorial; hydrogen bond O9-H···O2 2.17 Å | 0.000 |
| 2 | C1-O2-C3-C4 -163°; C7-C8-O9-H21 -154°; O2 on C3 equatorial; O9 on C8 axial; hydrogen bond O9-H···O2 2.18 Å | 0.050 |
| 3 | C1-O2-C3-C4 -71°; C7-C8-O9-H21 -37°; O2 on C3 equatorial; O9 on C8 axial | 0.128 |
| 4 | C1-O2-C3-C4 -150°; C7-C8-O9-H21 63°; O2 on C3 axial; O9 on C8 equatorial | 0.129 |
| 5 | C1-O2-C3-C4 -65°; C7-C8-O9-H21 -172° | 0.221 |

CO[C@@H]1CCOC[C@H]1O

| conformer | shape | energy above the lowest (eV) |
| --- | --- | --- |
| 1 | C1-O2-C3-C4 -73°; C7-C8-O9-H21 171°; O2 on C3 equatorial; O9 on C8 equatorial | 0.000 |
| 2 | C1-O2-C3-C4 -81°; C7-C8-O9-H21 34°; O2 on C3 axial; O9 on C8 axial; hydrogen bond O9-H···O6 2.30 Å | 0.036 |
| 3 | C1-O2-C3-C4 51°; C7-C8-O9-H21 158°; O2 on C3 equatorial; O9 on C8 equatorial | 0.096 |
| 4 | C1-O2-C3-C4 -152°; C7-C8-O9-H21 -70°; O2 on C3 equatorial; O9 on C8 equatorial | 0.111 |
| 5 | C1-O2-C3-C4 -76°; C7-C8-O9-H21 -172°; O2 on C3 axial; O9 on C8 axial | 0.162 |

NCCNC(=O)CC(F)F

| conformer | shape | energy above the lowest (eV) |
| --- | --- | --- |
| 1 | H11-N1-C2-C3 -73°; N1-C2-C3-N4 -55°; C2-C3-N4-C5 -155°; C3-N4-C5-O6 2°; N4-C5-C7-C8 129° | 0.000 |
| 2 | H11-N1-C2-C3 168°; N1-C2-C3-N4 -56°; C2-C3-N4-C5 -146°; C3-N4-C5-O6 0°; N4-C5-C7-C8 131° | 0.002 |
| 3 | H11-N1-C2-C3 161°; N1-C2-C3-N4 55°; C2-C3-N4-C5 77°; C3-N4-C5-O6 9°; N4-C5-C7-C8 110° | 0.028 |
| 4 | H11-N1-C2-C3 -56°; N1-C2-C3-N4 -58°; C2-C3-N4-C5 -73°; C3-N4-C5-O6 -7°; N4-C5-C7-C8 -108° | 0.077 |
| 5 | H11-N1-C2-C3 -75°; N1-C2-C3-N4 -56°; C2-C3-N4-C5 -139°; C3-N4-C5-O6 -5°; N4-C5-C7-C8 -52° | 0.085 |